Calculated enthalpies of isomers (isolated molecules, 298.15 K, machine-learned potential, ±1 kJ/mol)

**C13H18N4O2S3**

isomer	ΔH relative to the lowest isomer listed (kJ/mol)
OCC[C@@]1(CSc2cscn2)C[C@@H]([C@H](O)c2cnsn2)CN1	22
OCC[C@@]1(CSc2cscn2)C[C@H]([C@H](O)c2cnsn2)CN1	10
OCC[C@@]1(CSc2cscn2)C[C@H]([C@@H](O)c2cnsn2)CN1	7
OCC[C@@]1(CSc2cscn2)C[C@@H]([C@@H](O)c2cnsn2)CN1	0

**C14H17F**

isomer	ΔH relative to the lowest isomer listed (kJ/mol)
Cc1ccc([C@@H]2C=CCC[C@H]2CF)cc1	0
Cc1ccc([C@@H]2C=CCC[C@@H]2CF)cc1	3

**C10H10ClF**

isomer	ΔH relative to the lowest isomer listed (kJ/mol)
Fc1ccc([C@@H]2C[C@H]2CCl)cc1	0
Fc1ccc([C@@H]2C[C@@H]2CCl)cc1	1